# Effects of one substituent (computed, gas phase, 298.15 K, from a machine-learned potential, ±0.02 eV)

## Bond dissociation enthalpy

substituent: molecule | product | bond dissociation enthalpy (eV)
aminomethyl: NCc1ccc2c(CN)c[nH]c2c1 | NCc1[c]c2[nH]cc(CN)c2cc1 + [H] | 4.916
bromo: NCc1ccc2c(Br)c[nH]c2c1 | NCc1[c]c2[nH]cc(Br)c2cc1 + [H] | 4.934
trifluoromethyl: NCc1ccc2c(C(F)(F)F)c[nH]c2c1 | NCc1[c]c2[nH]cc(C(F)(F)F)c2cc1 + [H] | 4.947
carboxy: NCc1ccc2c(C(=O)O)c[nH]c2c1 | NCc1[c]c2[nH]cc(C(=O)O)c2cc1 + [H] | 4.940
dimethylamino: CN(C)c1c[nH]c2cc(CN)ccc12 | CN(C)c1c[nH]c2[c]c(CN)ccc12 + [H] | 4.912

## Exchange of chlorine for hydroxyl with O

substituent: molecule | product | reaction enthalpy (eV)
acetoxy: CC#CCC(Cl)OC(C)=O | CC#CCC(O)OC(C)=O + Cl | -0.143
H: CC#CCCCl | CC#CCCO + Cl | 0.215
4-cyanophenyl: CC#CCC(Cl)c1ccc(C#N)cc1 | CC#CCC(O)c1ccc(C#N)cc1 + Cl | 0.121
propargyl: C#CCC(Cl)CC#CC | C#CCC(O)CC#CC + Cl | 0.117
formyl: CC#CCC(Cl)C=O | CC#CCC(O)C=O + Cl | 0.035

## Proton affinity

substituent: molecule | product | proton affinity (eV)
methylsulfonyl: CS(=O)(=O)CC(C#N)C1CCC1 | CS(=O)(=O)CC(C#[NH+])C1CCC1 | 8.463
ethyl: CCCC(C#N)C1CCC1 | CCCC(C#[NH+])C1CCC1 | 8.511
trifluoromethyl: N#CC(CC(F)(F)F)C1CCC1 | [NH+]#CC(CC(F)(F)F)C1CCC1 | 8.277
4-pyridyl: N#CC(Cc1ccncc1)C1CCC1 | [NH+]#CC(Cc1ccncc1)C1CCC1 | 8.400
H: CC(C#N)C1CCC1 | CC(C#[NH+])C1CCC1 | 8.430